## Effects of one substituent (calculated, isolated molecules, 298.15 K, machine-learned potential, ±0.5 kcal/mol)

### Addition of hydrogen cyanide to the carbonyl group with C#N

{"substituent": "H", "molecule": "COC(=O)C=O", "product": "COC(=O)C(O)C#N", "reaction_enthalpy_kcal_per_mol": -17.5}
{"substituent": "4-methylphenyl", "molecule": "COC(=O)C(=O)c1ccc(C)cc1", "product": "COC(=O)C(O)(C#N)c1ccc(C)cc1", "reaction_enthalpy_kcal_per_mol": -11.9}
{"substituent": "carboxymethyl", "molecule": "COC(=O)C(=O)CC(=O)O", "product": "COC(=O)C(O)(C#N)CC(=O)O", "reaction_enthalpy_kcal_per_mol": -15.8}
{"substituent": "oxiranyl", "molecule": "COC(=O)C(=O)C1CO1", "product": "COC(=O)C(O)(C#N)C1CO1", "reaction_enthalpy_kcal_per_mol": -15.5}
{"substituent": "cyclopropyl", "molecule": "COC(=O)C(=O)C1CC1", "product": "COC(=O)C(O)(C#N)C1CC1", "reaction_enthalpy_kcal_per_mol": -12.2}
{"substituent": "dihydroxyboryl", "molecule": "COC(=O)C(=O)B(O)O", "product": "COC(=O)C(O)(C#N)B(O)O", "reaction_enthalpy_kcal_per_mol": -17.7}
{"substituent": "methoxycarbonyl", "molecule": "COC(=O)C(=O)C(=O)OC", "product": "COC(=O)C(O)(C#N)C(=O)OC", "reaction_enthalpy_kcal_per_mol": -17.3}
{"substituent": "dimethylphosphino", "molecule": "COC(=O)C(=O)P(C)C", "product": "COC(=O)C(O)(C#N)P(C)C", "reaction_enthalpy_kcal_per_mol": -16.8}

### Bond dissociation enthalpy

{"substituent": "nitro", "molecule": "CC(C)c1cccc([N+](=O)[O-])n1", "product": "CC(C)c1[c]ccc([N+](=O)[O-])n1 + [H]", "bond_dissociation_enthalpy_kcal_per_mol": 113.9}
{"substituent": "methoxycarbonyl", "molecule": "COC(=O)c1cccc(C(C)C)n1", "product": "COC(=O)c1cc[c]c(C(C)C)n1 + [H]", "bond_dissociation_enthalpy_kcal_per_mol": 113.0}
{"substituent": "isopropyl", "molecule": "CC(C)c1cccc(C(C)C)n1", "product": "CC(C)c1[c]ccc(C(C)C)n1 + [H]", "bond_dissociation_enthalpy_kcal_per_mol": 113.1}
{"substituent": "cyano", "molecule": "CC(C)c1cccc(C#N)n1", "product": "CC(C)c1[c]ccc(C#N)n1 + [H]", "bond_dissociation_enthalpy_kcal_per_mol": 113.4}
{"substituent": "trifluoromethyl", "molecule": "CC(C)c1cccc(C(F)(F)F)n1", "product": "CC(C)c1[c]ccc(C(F)(F)F)n1 + [H]", "bond_dissociation_enthalpy_kcal_per_mol": 113.4}
{"substituent": "chloro", "molecule": "CC(C)c1cccc(Cl)n1", "product": "CC(C)c1[c]ccc(Cl)n1 + [H]", "bond_dissociation_enthalpy_kcal_per_mol": 113.9}
{"substituent": "benzyl", "molecule": "CC(C)c1cccc(Cc2ccccc2)n1", "product": "CC(C)c1[c]ccc(Cc2ccccc2)n1 + [H]", "bond_dissociation_enthalpy_kcal_per_mol": 113.1}
{"substituent": "amino", "molecule": "CC(C)c1cccc(N)n1", "product": "CC(C)c1[c]ccc(N)n1 + [H]", "bond_dissociation_enthalpy_kcal_per_mol": 114.2}

### Deprotonation enthalpy

{"substituent": "methylsulfonyl", "molecule": "CSN1CC(S(C)(=O)=O)CC1=O", "product": "CSN1CC(S(C)(=O)=O)[CH-]C1=O", "deprotonation_enthalpy_kcal_per_mol": 347.4}
{"substituent": "fluoro", "molecule": "CSN1CC(F)CC1=O", "product": "CSN1CC(F)[CH-]C1=O", "deprotonation_enthalpy_kcal_per_mol": 355.0}
{"substituent": "hydroxy", "molecule": "CSN1CC(O)CC1=O", "product": "CSN1CC(O)[CH-]C1=O", "deprotonation_enthalpy_kcal_per_mol": 357.4}
{"substituent": "cyclopropyl", "molecule": "CSN1CC(C2CC2)CC1=O", "product": "CSN1CC(C2CC2)[CH-]C1=O", "deprotonation_enthalpy_kcal_per_mol": 366.3}
{"substituent": "carboxy", "molecule": "CSN1CC(C(=O)O)CC1=O", "product": "CSN1CC(C(=O)O)[CH-]C1=O", "deprotonation_enthalpy_kcal_per_mol": 354.0}
{"substituent": "trifluoromethyl", "molecule": "CSN1CC(C(F)(F)F)CC1=O", "product": "CSN1CC(C(F)(F)F)[CH-]C1=O", "deprotonation_enthalpy_kcal_per_mol": 357.3}
{"substituent": "dimethylamino", "molecule": "CSN1CC(N(C)C)CC1=O", "product": "CSN1CC(N(C)C)[CH-]C1=O", "deprotonation_enthalpy_kcal_per_mol": 364.1}
{"substituent": "methoxy", "molecule": "COC1CC(=O)N(SC)C1", "product": "COC1[CH-]C(=O)N(SC)C1", "deprotonation_enthalpy_kcal_per_mol": 361.5}